# Conformers of CS(=O)(=O)[C@@H]1C[C@H]1c1cccs1 (computed, gas phase, atoms numbered as in the SMILES, hydrogens last, ±0.4 kJ/mol)

conformer  shape                                ΔE (kJ/mol)
1          C1-S2-C5-C6 148°; C6-C7-C8-C9 -26°   0.0
2          C1-S2-C5-C6 -83°; C6-C7-C8-C9 -161°  1.4
3          C1-S2-C5-C6 -81°; C6-C7-C8-C9 125°   1.8
4          C1-S2-C5-C6 26°; C6-C7-C8-C9 117°    19.6
5          C1-S2-C5-C6 41°; C6-C7-C8-C9 114°    19.7